Proton affinities of CSCCC[N+](=O)[O-] (computed, isolated molecules, 298.15 K, ±0.02 eV)

ion formed: atom | proton affinity (eV)
C[SH+]CCC[N+](=O)[O-]: S | 8.686